Calculated molecules in contact (gas phase, best geometry found, against the relaxed molecules far apart, machine-learned potential, ±0.004 eV)

pair: energy gained on contact (eV); closest contact
CC#N (acetonitrile) with O=c1cc[nH]c(=O)[nH]1 (uracil): 0.424; N···H 2.02 Å
C[S@@](=O)CO[SiH3] with Clc1ccccc1 (chlorobenzene): 0.205; H···C 2.85 Å
C[P@@H]C=O with S (hydrogen sulfide): 0.147; O···H 2.23 Å
C=C (ethylene) with CF (fluoromethane): 0.074; H···F 2.69 Å
Cl/C=C/C=C/Br with CSC (dimethyl sulfide): 0.204; H···H 2.55 Å
NC(=S)NO with CS (methanethiol): 0.354; H···S 2.34 Å
C/C(O)=C/F with CC(=O)O (acetic acid): 0.387; H···O 1.84 Å
CC(C)C#N with c1ccoc1 (furan): 0.189; H···O 2.71 Å